# Bonds broken and formed (calculated, gas phase, 298.15 K, bond dissociation enthalpies in kJ/mol, ±2 kJ/mol)

CC(C)C=C=O + hydrogen bromide (Br) → CC(C)(Br)C=C=O + hydrogen ([H][H]): ΔH 41.9 kJ/mol
  broken: C-H in CC(C)C=C=O 366.3, Br-H in hydrogen bromide (Br) 364.7
  formed: C-Br in CC(C)(Br)C=C=O 253.7, H-H in hydrogen ([H][H]) 435.4

CSCC(C)(C)S + hydrogen ([H][H]) → methane (C) + CC(C)(S)CS: ΔH -61.5 kJ/mol
  broken: C-S in CSCC(C)(C)S 304.6, H-H in hydrogen ([H][H]) 435.4
  formed: C-H in methane (C) 438.0, S-H in CC(C)(S)CS 363.5

C=CC(=O)CC(=O)OC + water (O) → C=CC(=O)CC(=O)O + methanol (CO): ΔH 20.9 kJ/mol
  broken: C-O in C=CC(=O)CC(=O)OC 420.6, O-H in water (O) 496.4
  formed: C-O in C=CC(=O)CC(=O)O 458.0, O-H in methanol (CO) 438.1

NCC=CC(=O)CC=O + water (O) → O=CCC(=O)C=CCO + ammonia (N): ΔH 15.5 kJ/mol
  broken: C-N in NCC=CC(=O)CC=O 287.4, O-H in water (O) 496.4
  formed: C-O in O=CCC(=O)C=CCO 319.7, N-H in ammonia (N) 448.6

CC(=O)C(C)CC(N)=O + hydrogen peroxide (OO) → water (O) + CC(=O)C(C)(O)CC(N)=O: ΔH -291.3 kJ/mol
  broken: H-C in CC(=O)C(C)CC(N)=O 364.9, O-O in hydrogen peroxide (OO) 209.5
  formed: H-O in water (O) 496.4, C-O in CC(=O)C(C)(O)CC(N)=O 369.3

CC(C)(C)CPCN + hydrogen fluoride (F) → NCPF + neopentane (CC(C)(C)C): ΔH -46.5 kJ/mol
  broken: P-C in CC(C)(C)CPCN 301.7, F-H in hydrogen fluoride (F) 570.3
  formed: P-F in NCPF 489.6, C-H in neopentane (CC(C)(C)C) 428.9